# Conformers of COc1ccc2ccc(Br)cc2n1 (calculated, gas phase, atoms numbered as in the SMILES, hydrogens last, from a machine-learned potential, ±0.4 kJ/mol)

| conformer | shape | ΔE (kJ/mol) |
| --- | --- | --- |
| 1 | C1-O2-C3-C4 -180° | 0.0 |
| 2 | C1-O2-C3-C4 1° | 24.4 |